Isomers of C17H30N2S (calculated, gas phase, 298.15 K, from a machine-learned potential, ±0.013 eV)

isomer: relative enthalpy (eV)
C=C[C@H]1CS[C@@H](CCC[C@H]2CN[C@H]3CNCC[C@H]3C2)C1: 0.310
C=C[C@H]1CS[C@@H](CCC[C@H]2CN[C@H]3CNCC[C@@H]3C2)C1: 0.306
C=C[C@H]1CS[C@H](CCC[C@H]2CN[C@H]3CNCC[C@H]3C2)C1: 0.275
C=C[C@H]1CS[C@H](CCC[C@@H]2CN[C@H]3CNCC[C@@H]3C2)C1: 0.000